Conformers (computed, gas phase, atoms numbered as in the SMILES, hydrogens last, ±0.4 kJ/mol)

**C=C[C@H]1C(=O)NC(=O)[C@@H]1C(C)=O**

| conformer | shape | energy above the lowest (kJ/mol) |
| --- | --- | --- |
| 1 | C1-C2-C3-C4 -142°; C7-C9-C10-C11 75° | 0.00 |
| 2 | C1-C2-C3-C4 124°; C7-C9-C10-C11 75° | 1.46 |
| 3 | C1-C2-C3-C4 0°; C7-C9-C10-C11 73° | 3.36 |
| 4 | C1-C2-C3-C4 -142°; C7-C9-C10-C11 -38° | 9.17 |

**CC(C)(C)c1ccc2cccc(Cl)c2c1**

| conformer | shape | energy above the lowest (kJ/mol) |
| --- | --- | --- |
| 1 | C1-C2-C5-C6 180° | 0.00 |
| 2 | C1-C2-C5-C6 0° | 3.54 |

**C#CC[C@H](/C=C\OC(F)(F)F)OC=C**

| conformer | shape | energy above the lowest (kJ/mol) |
| --- | --- | --- |
| 1 | C2-C3-C4-C5 -65°; C3-C4-C5-C6 112°; C5-C6-O7-C8 -169°; C6-O7-C8-F9 -179°; C3-C4-O12-C13 -163° | 0.00 |
| 2 | C2-C3-C4-C5 56°; C3-C4-C5-C6 112°; C5-C6-O7-C8 173°; C6-O7-C8-F9 -179°; C3-C4-O12-C13 -162° | 2.61 |
| 3 | C2-C3-C4-C5 -175°; C3-C4-C5-C6 111°; C5-C6-O7-C8 176°; C6-O7-C8-F9 -180°; C3-C4-O12-C13 -162° | 3.36 |
| 4 | C2-C3-C4-C5 -63°; C3-C4-C5-C6 117°; C5-C6-O7-C8 -169°; C6-O7-C8-F9 -60°; C3-C4-O12-C13 -169° | 6.55 |
| 5 | C2-C3-C4-C5 57°; C3-C4-C5-C6 103°; C5-C6-O7-C8 167°; C6-O7-C8-F9 -178°; C3-C4-O12-C13 -73° | 12.05 |